Geometry, calculated (isolated molecules, Å, at the energy minimum)

**CC[C@H]1CC[C@@H](N(C)C)C[C@H]1CCO, C12H25NO**

39
C12H25NO
C 1.99 -1.20 2.46
C 0.64 -0.75 1.90
C 0.70 0.55 1.10
C 1.68 0.48 -0.08
C 1.19 -0.47 -1.17
C -0.18 -0.03 -1.69
N -0.74 -0.83 -2.78
C -0.05 -0.59 -4.04
C -0.79 -2.26 -2.51
C -1.17 0.08 -0.54
C -0.67 1.01 0.57
C -1.74 1.17 1.65
C -1.34 2.08 2.79
O -0.98 3.35 2.25
H 2.46 -0.39 3.02
H 2.67 -1.50 1.67
H 1.87 -2.04 3.13
H -0.05 -0.62 2.73
H 0.22 -1.56 1.29
H 1.08 1.33 1.78
H 1.78 1.48 -0.51
H 2.67 0.18 0.26
H 1.13 -1.49 -0.77
H 1.91 -0.50 -1.99
H -0.06 0.98 -2.10
H -0.06 0.47 -4.26
H 0.99 -0.95 -4.05
H -0.59 -1.11 -4.84
H -1.37 -2.74 -3.30
H -1.28 -2.45 -1.56
H 0.20 -2.73 -2.49
H -1.37 -0.91 -0.12
H -2.12 0.45 -0.93
H -0.51 1.99 0.12
H -2.01 0.20 2.06
H -2.63 1.58 1.18
H -0.49 1.65 3.34
H -2.17 2.18 3.48
H -0.78 3.94 2.97

Rotational constants (GHz): 0.959, 0.400, 0.336

**C=CC[C@H](N)OC(F)(F)F, C5H8F3NO**

18
C5H8F3NO
C -2.30 1.29 1.19
C -1.73 0.50 0.29
C -0.86 -0.67 0.64
C 0.59 -0.44 0.25
N 1.14 0.68 0.91
O 0.57 -0.30 -1.23
C 1.64 -0.77 -1.86
F 1.54 -0.49 -3.15
F 2.79 -0.25 -1.41
F 1.77 -2.10 -1.74
H -2.17 1.11 2.25
H -2.92 2.13 0.90
H -1.87 0.70 -0.77
H -1.21 -1.56 0.13
H -0.88 -0.85 1.71
H 1.19 -1.33 0.47
H 0.58 1.51 0.77
H 2.10 0.85 0.65

Rotational constants (GHz): 2.696, 0.712, 0.676

**CC(=O)Oc1ccc(N)o1, C6H7NO3**

17
C6H7NO3
C -0.16 2.15 2.67
C 0.27 1.43 1.43
O 1.04 1.81 0.60
O -0.37 0.21 1.36
C -0.09 -0.54 0.26
C 0.66 -1.64 0.08
C 0.52 -1.98 -1.32
C -0.32 -1.05 -1.84
N -0.91 -0.86 -3.08
O -0.71 -0.16 -0.89
H 0.32 3.12 2.70
H 0.12 1.56 3.54
H -1.24 2.25 2.67
H 1.25 -2.15 0.83
H 0.98 -2.79 -1.84
H -0.50 -1.46 -3.78
H -0.87 0.10 -3.38

Rotational constants (GHz): 3.442, 0.798, 0.730

**CC(C)(C)c1ccc(F)[nH]1, C8H12FN**

22
C8H12FN
C -0.52 0.69 1.85
C -0.73 0.28 0.39
C -1.76 -0.85 0.33
C -1.25 1.49 -0.40
C 0.58 -0.18 -0.18
C 1.84 -0.29 0.36
C 2.73 -0.80 -0.63
C 1.97 -0.97 -1.74
F 2.28 -1.42 -2.95
N 0.68 -0.61 -1.50
H 0.20 1.50 1.93
H -0.16 -0.15 2.44
H -1.46 1.03 2.27
H -2.70 -0.52 0.77
H -1.40 -1.72 0.88
H -1.96 -1.16 -0.70
H -2.19 1.83 0.03
H -0.54 2.31 -0.37
H -1.43 1.23 -1.44
H 2.10 -0.04 1.38
H 3.78 -1.00 -0.54
H -0.06 -0.66 -2.17

Rotational constants (GHz): 2.678, 0.842, 0.744

**CCOC(=O)[C@H](O)Cc1nnnn1[C@@](O)(F)C=O, C8H11FN4O5**

29
C8H11FN4O5
C 3.58 2.52 -1.07
C 2.77 1.59 -0.20
O 2.00 0.75 -1.09
C 1.22 -0.13 -0.51
O 1.14 -0.26 0.70
C 0.45 -1.00 -1.51
O 0.19 -0.35 -2.71
C -0.81 -1.57 -0.85
C -1.69 -0.46 -0.40
N -2.17 0.45 -1.22
N -2.87 1.33 -0.46
N -2.84 0.99 0.78
N -2.07 -0.13 0.85
C -1.87 -0.79 2.13
O -0.74 -1.52 2.16
F -1.87 0.19 3.08
C -3.03 -1.75 2.45
O -3.77 -2.16 1.60
H 4.17 3.18 -0.44
H 2.93 3.13 -1.69
H 4.26 1.96 -1.71
H 3.40 0.95 0.42
H 2.08 2.13 0.44
H 1.12 -1.83 -1.75
H -0.59 0.22 -2.58
H -1.34 -2.14 -1.62
H -0.56 -2.24 -0.04
H 0.00 -1.03 1.74
H -3.09 -2.03 3.51

Rotational constants (GHz): 0.717, 0.278, 0.256

**CC(=O)N[C@H](O)/C=C/C(=O)c1ccccc1, C12H13NO3**

29
C12H13NO3
C -1.34 -4.89 -2.39
C -0.18 -3.96 -2.14
O 0.98 -4.29 -2.28
N -0.51 -2.68 -1.79
C 0.56 -1.75 -1.49
O 1.33 -2.16 -0.39
C -0.02 -0.40 -1.24
C 0.18 0.31 -0.14
C -0.46 1.64 0.01
O -1.31 2.01 -0.78
C -0.05 2.52 1.15
C 1.04 2.23 1.97
C 1.39 3.10 3.00
C 0.65 4.26 3.22
C -0.44 4.55 2.40
C -0.78 3.69 1.37
H -1.03 -5.90 -2.14
H -1.59 -4.86 -3.44
H -2.22 -4.62 -1.81
H -1.43 -2.49 -1.44
H 1.20 -1.72 -2.38
H 1.74 -2.99 -0.65
H -0.65 0.00 -2.03
H 0.81 -0.09 0.64
H 1.63 1.34 1.82
H 2.23 2.88 3.64
H 0.91 4.93 4.02
H -1.02 5.45 2.56
H -1.62 3.90 0.71

Rotational constants (GHz): 1.691, 0.178, 0.166